Enthalpies of isomers, computed (gas phase, 298.15 K)

**C9H15F3O3S (±0.011 eV)**

| isomer | enthalpy above the lowest of these (eV) |
| --- | --- |
| CO[C@H]1[C@@](C)(OC(F)(F)F)CC[C@@]1(O)SC | 0.212 |
| CO[C@H]1[C@@](C)(OC(F)(F)F)CC[C@]1(O)SC | 0.107 |
| CO[C@H]1[C@](C)(OC(F)(F)F)CC[C@@]1(O)SC | 0.082 |
| CO[C@@H]1[C@@](C)(OC(F)(F)F)CC[C@@]1(O)SC | 0.000 |

**C11H11ClO2 (±0.03 eV)**

| isomer | enthalpy above the lowest of these (eV) |
| --- | --- |
| Clc1ccc(/C=C\OC[C@H]2CO2)cc1 | 2.279 |
| C=C[C@H](O/C=C\Cl)Oc1ccccc1 | 2.017 |
| C=CO[C@H](/C=C/Cl)Oc1ccccc1 | 1.979 |
| Cc1ccc(CC(=O)C(=O)CCl)cc1 | 0.408 |
| O=C(CCCl)C(=O)Cc1ccccc1 | 0.346 |
| O=C(/C=C(\O)Cc1ccccc1)CCl | 0.142 |
| Cc1ccc(CC(=O)/C=C(\O)Cl)cc1 | 0.096 |
| O=C(/C=C(\O)c1ccccc1)CCCl | 0.000 |

**C4H8N2O3S (±0.009 eV)**

| isomer | enthalpy above the lowest of these (eV) |
| --- | --- |
| C[S@](=O)C/C(=N/O)C(N)=O | 0.018 |
| C[S@](=O)C/C(=N\O)C(N)=O | 0.000 |

**C12H17Cl (±0.02 eV)**

| isomer | enthalpy above the lowest of these (eV) |
| --- | --- |
| CC(C)(C)[C@H](CCl)c1ccccc1 | 0.209 |
| CCCC[C@H](Cl)Cc1ccccc1 | 0.149 |
| CCCC[C@H](Cl)c1ccc(C)cc1 | 0.112 |
| CCc1cc(Cl)cc(C(C)(C)C)c1 | 0.051 |
| CC[C@H](Cl)CCc1ccc(C)cc1 | 0.000 |

**C6H9NO (±0.008 eV)**

| isomer | enthalpy above the lowest of these (eV) |
| --- | --- |
| C=CC/C=C\C=N/O | 0.102 |
| C=CC/C=C\C=N\O | 0.066 |
| C=CC/C=C/C=N\O | 0.029 |
| C=CC/C=C/C=N/O | 0.000 |

**C6H9FO3 (±0.009 eV)**

| isomer | enthalpy above the lowest of these (eV) |
| --- | --- |
| O=C(O)[C@H]1COC[C@@H](F)C1 | 0.021 |
| O=C(O)[C@H]1COC[C@H](F)C1 | 0.000 |

**C5H6N2O2 (±0.008 eV)**

| isomer | enthalpy above the lowest of these (eV) |
| --- | --- |
| CO[C@H]1NC(=O)[C@H]1C#N | 0.021 |
| CO[C@H]1NC(=O)[C@@H]1C#N | 0.000 |

**C7H13PSSi (±0.02 eV)**

| isomer | enthalpy above the lowest of these (eV) |
| --- | --- |
| CP(C)[SiH2]Cc1cccs1 | 0.180 |
| CP(C)C[SiH2]c1cccs1 | 0.000 |